## Conformers (calculated, isolated molecules, atoms numbered as in the SMILES, hydrogens last, machine-learned potential, ±0.1 kcal/mol)

### CC(C)[C@H]1CCC[C@]2(C#N)NCOCC[C@H]12

conformer: shape | relative energy (kcal/mol)
1: C1-C2-C4-C5 61°; C2 on C4 equatorial; C9 on C8 equatorial; N11 on C8 axial; C15 on C16 equatorial | 0.00
2: C1-C2-C4-C5 -67° | 1.45
3: C1-C2-C4-C5 -173° | 2.25
4: C1-C2-C4-C5 -59° | 2.29
5: C1-C2-C4-C5 -81°; C2 on C4 equatorial; C9 on C8 equatorial; N11 on C8 axial; C15 on C16 equatorial | 2.57

### CC(C)[C@H]1CCC[C@@]2(C#N)NCOCC[C@H]12

1: C1-C2-C4-C5 -72°; C2 on C4 equatorial; C9 on C8 axial; N11 on C8 equatorial; C15 on C16 equatorial | 0.00
2: C1-C2-C4-C5 -67°; C2 on C4 equatorial; C9 on C8 axial; N11 on C8 equatorial; C15 on C16 equatorial | 0.09
3: C1-C2-C4-C5 -71°; C2 on C4 equatorial; C9 on C8 axial; N11 on C8 equatorial; C15 on C16 equatorial | 0.83
4: C1-C2-C4-C5 139°; C2 on C4 equatorial; C9 on C8 axial; N11 on C8 equatorial; C15 on C16 equatorial | 2.32
5: C1-C2-C4-C5 149°; C2 on C4 equatorial; C9 on C8 axial; N11 on C8 equatorial; C15 on C16 equatorial | 2.59

### CC(C)[C@H]1CCC[C@@]2(C#N)NCOCC[C@@H]12

1: C1-C2-C4-C5 66°; C2 on C4 equatorial; C9 on C8 axial; N11 on C8 equatorial; C15 on C16 axial | 0.00
2: C1-C2-C4-C5 65°; C2 on C4 equatorial; C9 on C8 axial; N11 on C8 equatorial; C15 on C16 axial | 2.49
3: C1-C2-C4-C5 -176°; C2 on C4 equatorial; C9 on C8 axial; N11 on C8 equatorial; C15 on C16 axial | 3.07
4: C1-C2-C4-C5 -180°; C2 on C4 equatorial; C9 on C8 axial; N11 on C8 equatorial; C15 on C16 axial | 3.36
5: C1-C2-C4-C5 -35°; C2 on C4 equatorial; C9 on C8 axial; N11 on C8 equatorial; C15 on C16 axial | 4.35

### CO/C=C(/c1ccncc1)C1CC1

1: C1-O2-C3-C4 179°; C3-C4-C5-C6 28°; C3-C4-C11-C12 -129° | 0.00
2: C1-O2-C3-C4 170°; C3-C4-C5-C6 150°; C3-C4-C11-C12 62° | 0.04
3: C1-O2-C3-C4 172°; C3-C4-C5-C6 -29°; C3-C4-C11-C12 -98° | 0.60
4: C1-O2-C3-C4 165°; C3-C4-C5-C6 -40°; C3-C4-C11-C12 -41° | 0.95
5: C1-O2-C3-C4 -37°; C3-C4-C5-C6 33°; C3-C4-C11-C12 -127° | 3.31

### CO/C=C(\c1ccncc1)C1CC1

1: C1-O2-C3-C4 -178°; C3-C4-C5-C6 -7°; C3-C4-C11-C12 37° | 0.00
2: C1-O2-C3-C4 30°; C3-C4-C5-C6 -130°; C3-C4-C11-C12 -109° | 3.99
3: C1-O2-C3-C4 0°; C3-C4-C5-C6 -94°; C3-C4-C11-C12 -105° | 4.25

### O=[N+]([O-])c1ccc(C2=C[C@H]2CF)cc1

1: O1-N2-C4-C5 -1°; C6-C7-C8-C9 -175°; C9-C10-C11-F12 141° | 0.00
2: O1-N2-C4-C5 -180°; C6-C7-C8-C9 176°; C9-C10-C11-F12 -82° | 0.94